# Tautomeric equilibria, computed (gas phase, 298.15 K, from a machine-learned potential, ±0.6 kcal/mol)

tautomer A,tautomer B,ΔH (A to B) (kcal/mol),ΔG (A to B) (kcal/mol)
CCc1cccc(C(=O)CC2CC2)c1,CCc1cccc(C(O)=CC2CC2)c1,9.0,9.3
CCc1cccc(C(=O)CC=O)c1,CCc1cccc(C(O)=CC=O)c1,-3.9,-2.7
CCc1cccc(C(=O)CC=O)c1,CCc1cccc(C(=O)C=CO)c1,-4.3,-3.2
CCc1cccc(C(=O)CCN)c1,CCc1cccc(C(O)=CCN)c1,7.7,8.1